# Calculated vibrations (gas phase, harmonic)

## CC(C)(C)N1CC[C@H](F)C1, C8H16FN

Frequencies (harmonic, cm-1): 33, 78, 178, 212, 236, 263, 268, 290, 344, 352, 359, 409, 437, 475, 486, 565, 707, 790, 844, 865, 900, 926, 942, 952, 958, 992, 1016, 1042, 1046, 1068, 1105, 1129, 1183, 1209, 1231, 1256, 1263, 1284, 1296, 1335, 1337, 1365, 1376, 1395, 1402, 1410, 1426, 1474, 1483, 1489, 1497, 1506, 1510, 1516, 1525, 1531, 2975, 3019, 3036, 3037, 3042, 3068, 3069, 3102, 3109, 3110, 3114, 3118, 3119, 3121, 3124, 3136
Zero-point energy: 615 kJ/mol
Entropy at 298.15 K (vibrations below 60 cm^-1 counted as 60): 416.1 J/(mol K)
Rotational constants (GHz): 2.343, 0.891, 0.828

## CC(C)(C)N1CC[C@H](O)C1, C8H17NO

Frequencies (harmonic, cm-1): 49, 87, 119, 204, 240, 260, 272, 290, 345, 360, 363, 402, 442, 468, 484, 500, 574, 758, 802, 815, 869, 890, 928, 941, 946, 958, 999, 1011, 1042, 1048, 1066, 1094, 1121, 1171, 1201, 1226, 1256, 1262, 1282, 1286, 1297, 1324, 1327, 1357, 1384, 1401, 1403, 1426, 1442, 1484, 1490, 1491, 1496, 1507, 1510, 1512, 1527, 1535, 2948, 2978, 3036, 3037, 3042, 3070, 3095, 3110, 3112, 3115, 3116, 3118, 3120, 3122, 3128, 3130, 3766
Zero-point energy: 648 kJ/mol
Entropy at 298.15 K (vibrations below 60 cm^-1 counted as 60): 420.8 J/(mol K)
Rotational constants (GHz): 2.273, 0.924, 0.848